Vibrations of CC(=O)O[C@H](C=O)C[C@@H]1CO1, C7H10O4 (calculated, isolated molecules, harmonic)

Harmonic vibrations (cm^-1): 61, 74, 86, 101, 121, 142, 184, 227, 248, 344, 359, 402, 487, 501, 598, 612, 706, 797, 818, 867, 891, 924, 961, 1024, 1031, 1074, 1084, 1109, 1135, 1161, 1164, 1182, 1259, 1273, 1286, 1298, 1368, 1375, 1407, 1414, 1461, 1478, 1481, 1488, 1535, 1786, 1798, 2961, 3056, 3065, 3072, 3115, 3121, 3135, 3144, 3183, 3211
Zero-point energy: 104.7 kcal/mol
Entropy at 298.15 K (vibrations below 60 cm^-1 counted as 60): 444.8 J/(mol K)
Rotational constants (GHz): 1.344, 1.022, 0.679